## Computed reaction energies (gas phase, 298.15 K, machine-learned potential, ±0.6 kcal/mol)

reaction                                                                            heat of reaction (kcal/mol)
CC1CCC(C(N)=O)C1 + O (water) → CC1CCC(C(=O)O)C1 + N (ammonia)                       0.6
CC1CCC(C(N)=O)C1 + ClCl (chlorine) → CC1CC(Cl)C(C(N)=O)C1 + Cl (hydrogen chloride)  -32.2
CC1CCC(C(N)=O)C1 + ClCl (chlorine) → CC1CCC(Cl)(C(N)=O)C1 + Cl (hydrogen chloride)  -32.2
CC1CCC(C(N)=O)C1 + C (methane) → CC1CCC(C)C1 + NC=O (formamide)                     8.9